Reaction energies (calculated, isolated molecules, 298.15 K, ±0.6 kcal/mol)

reaction: ΔH (kcal/mol) | Gibbs energy of reaction (kcal/mol)
CC(=O)OCCCS + C (methane) -> CC (ethane) + O=COCCCS: 9.8 | 9.5
CC(=O)OCCCS + ClCl (chlorine) -> CC(=O)OC(Cl)CCS + Cl (hydrogen chloride): -30.7 | -29.6
CC(=O)OCCCS + O (water) -> CC(=O)O (acetic acid) + OCCCS: 4.4 | 2.9
CC(=O)OCCCS + ClCl (chlorine) -> O=C(CCl)OCCCS + Cl (hydrogen chloride): -23.3 | -22.3
CC(=O)OCCC[N+](=O)[O-] + C (methane) -> CCOC(C)=O (ethyl acetate) + CC[N+](=O)[O-]: 2.9 | -0.6
CC(=O)OCCC[N+](=O)[O-] + ClCl (chlorine) -> CC(=O)OC(Cl)CC[N+](=O)[O-] + Cl (hydrogen chloride): -29.4 | -28.7
CC(=O)OCCC[N+](=O)[O-] + O (water) -> CC(=O)O (acetic acid) + O=[N+]([O-])CCCO: 4.1 | 1.7
CC(=O)OCCC[N+](=O)[O-] + 3 [H][H] (hydrogen) -> CC(=O)OCCCN + 2 O (water): -102.1 | -99.6
CC(=O)OCCC[N+](=O)[O-] + ClCl (chlorine) -> CC(=O)OCCC(Cl)[N+](=O)[O-] + Cl (hydrogen chloride): -24.7 | -24.0
CC(=O)OCCC[Si](C)(C)C + C (methane) -> CCCOC(C)=O + C[Si](C)(C)C: 0.3 | -0.9
CC(=O)OCCC[Si](C)(C)C + ClCl (chlorine) -> CC(=O)OC(Cl)CC[Si](C)(C)C + Cl (hydrogen chloride): -31.4 | -30.4
CC(=O)OCCC[Si](C)(C)C + C (methane) -> CC (ethane) + C[Si](C)(C)CCCOC=O: 9.8 | 9.5
CC(=O)OCCC[Si](C)(C)C + O (water) -> CC(=O)O (acetic acid) + C[Si](C)(C)CCCO: 4.7 | 3.0
CC(=O)OCCC[Si](C)(C)C + ClCl (chlorine) -> CC(=O)OCCC(Cl)[Si](C)(C)C + Cl (hydrogen chloride): -30.0 | -29.0
CC(C)(C)CCCC(=O)O + ClCl (chlorine) -> CC(C)(C)CCC(Cl)C(=O)O + Cl (hydrogen chloride): -26.1 | -25.5
CC(C)(C)CCCC(=O)O + CN (methylamine) -> CNC(=O)CCCC(C)(C)C + O (water): -6.2 | -5.7
CC(C)(C)CCCC(=O)O + CO (methanol) -> COC(=O)CCCC(C)(C)C + O (water): -4.8 | -3.5
CC(C)(C)CCCC(=O)O + ClCl (chlorine) -> CC(C)(C)C(Cl)CCC(=O)O + Cl (hydrogen chloride): -31.8 | -30.8
CC(C)(C)CCCC(=O)O + C (methane) -> CC(=O)O (acetic acid) + CCCC(C)(C)C: 2.9 | -0.1
CC(C)(C)CCCC(=O)O -> CCCC(C)(C)C + O=C=O (carbon dioxide): -6.1 | -17.1
CC(C)(C)CCCC(=O)O + C (methane) -> CCC(=O)O (propionic acid) + CCC(C)(C)C: 2.8 | 0.1
CC(C)(C)CCCC(C)(C)C + ClCl (chlorine) -> CC(C)(C)CC(Cl)CC(C)(C)C + Cl (hydrogen chloride): -28.1 | -26.8
CC(C)(C)CCCC(C)(C)C + C (methane) -> 2 CCC(C)(C)C: 2.9 | 0.1
CC(C)(C)CCCC(C)(C)C + C (methane) -> CC (ethane) + CC(C)CCCC(C)(C)C: 4.8 | 3.0
CC(C)(C)CCCC(C)(C)C + ClCl (chlorine) -> CC(C)(C)CCC(Cl)C(C)(C)C + Cl (hydrogen chloride): -31.2 | -30.6
CC(C)(C)CCCC(N)=O + C (methane) -> CCCCC(C)(C)C + NC=O (formamide): 9.1 | 6.7
CC(C)(C)CCCC(N)=O + O (water) -> CC(C)(C)CCCC(=O)O + N (ammonia): 0.4 | 1.0
CC(C)(C)CCCC(N)=O + ClCl (chlorine) -> CC(C)(CCl)CCCC(N)=O + Cl (hydrogen chloride): -29.0 | -28.4
CC(C)(C)CCCC(N)=O + C (methane) -> CCC(C)(C)C + CCC(N)=O: 3.1 | 0.2
CC(C)(C)CCCC(N)=O + ClCl (chlorine) -> CC(C)(C)C(Cl)CCC(N)=O + Cl (hydrogen chloride): -32.4 | -31.5
CC(C)(C)CCCC=O + CN (methylamine) -> CN=CCCCC(C)(C)C + O (water): -4.3 | -3.3
CC(C)(C)CCCC=O + C#N (hydrogen cyanide) -> CC(C)(C)CCCC(O)C#N: -13.2 | -2.3
CC(C)(C)CCCC=O + CO (methanol) -> COC(O)CCCC(C)(C)C: -11.1 | 1.6
CC(C)(C)CCCC=O + [H][H] (hydrogen) -> CC(C)(C)CCCCO: -16.2 | -7.8
CC(C)(C)CCCC=O + C (methane) -> CC (ethane) + CC(C)CCCC=O: 4.8 | 3.1
CC(C)(C)CCCC=O + O (water) -> CC(C)(C)CCCC(O)O: -6.9 | 4.2
CC(C)(C)CCCC=O + C (methane) -> CCC(C)(C)C + CCC=O (propanal): 2.5 | 0.1
CC(C)(C)CCCC=O + ClCl (chlorine) -> CC(C)(C)CCC(Cl)C=O + Cl (hydrogen chloride): -28.5 | -28.2
CC(C)(C)CCCCC#N + C (methane) -> C#N (hydrogen cyanide) + CCCCCC(C)(C)C: 10.7 | 9.9
CC(C)(C)CCCCC#N + O (water) -> CC(C)(C)CCCCC(N)=O: -16.6 | -5.5
CC(C)(C)CCCCC#N + ClCl (chlorine) -> CC(C)(CCl)CCCCC#N + Cl (hydrogen chloride): -29.5 | -28.6
CC(C)(C)CCCCC#N + ClCl (chlorine) -> CC(C)(C)CCCC(Cl)C#N + Cl (hydrogen chloride): -24.3 | -23.7
CC(C)(C)CCCCC#N + C (methane) -> CC#N (acetonitrile) + CCCCC(C)(C)C: 2.6 | 1.1